Conformers (computed, gas phase, atoms numbered as in the SMILES, hydrogens last, from a machine-learned potential, ±0.4 kJ/mol)

**CC(C)/C=C/C=C/C=C\[Si](C)(C)C**

| conformer | shape | relative energy (kJ/mol) |
| --- | --- | --- |
| 1 | C1-C2-C4-C5 119°; C4-C5-C6-C7 -180°; C6-C7-C8-C9 180°; C8-C9-Si10-C11 -180° | 0.00 |
| 2 | C1-C2-C4-C5 -122°; C4-C5-C6-C7 -180°; C6-C7-C8-C9 -179°; C8-C9-Si10-C11 180° | 1.06 |
| 3 | C1-C2-C4-C5 -2°; C4-C5-C6-C7 180°; C6-C7-C8-C9 179°; C8-C9-Si10-C11 12° | 3.49 |
| 4 | C1-C2-C4-C5 122°; C4-C5-C6-C7 32°; C6-C7-C8-C9 -179°; C8-C9-Si10-C11 179° | 12.45 |

**CC(C)/C=C/C=C\C=C\[Si](C)(C)C**

| conformer | shape | relative energy (kJ/mol) |
| --- | --- | --- |
| 1 | C1-C2-C4-C5 116°; C4-C5-C6-C7 179°; C6-C7-C8-C9 -180°; C8-C9-Si10-C11 121° | 0.00 |
| 2 | C1-C2-C4-C5 -4°; C4-C5-C6-C7 178°; C6-C7-C8-C9 -176°; C8-C9-Si10-C11 8° | 1.19 |
| 3 | C1-C2-C4-C5 123°; C4-C5-C6-C7 179°; C6-C7-C8-C9 -179°; C8-C9-Si10-C11 -60° | 5.79 |
| 4 | C1-C2-C4-C5 -121°; C4-C5-C6-C7 42°; C6-C7-C8-C9 -174°; C8-C9-Si10-C11 -2° | 11.49 |

**COO[C@H]1C[C@H](C(N)=O)CO1**

| conformer | shape | relative energy (kJ/mol) |
| --- | --- | --- |
| 1 | C1-O2-O3-C4 113°; O2-O3-C4-C5 173°; C5-C6-C7-N8 -73°; C6-C7-N8-H19 180°; hydrogen bond N8-H···O11 2.15 Å | 0.00 |
| 2 | C1-O2-O3-C4 -120°; O2-O3-C4-C5 176°; C5-C6-C7-N8 -71°; C6-C7-N8-H19 -7°; hydrogen bond N8-H···O11 2.16 Å | 4.40 |
| 3 | C1-O2-O3-C4 110°; O2-O3-C4-C5 175°; C5-C6-C7-N8 125°; C6-C7-N8-H19 -5° | 4.51 |
| 4 | C1-O2-O3-C4 -118°; O2-O3-C4-C5 -56°; C5-C6-C7-N8 -73°; C6-C7-N8-H19 -178°; hydrogen bond N8-H···O11 2.17 Å | 4.65 |
| 5 | C1-O2-O3-C4 141°; O2-O3-C4-C5 -55°; C5-C6-C7-N8 -73°; C6-C7-N8-H19 -7°; hydrogen bond N8-H···O11 2.16 Å | 9.13 |

**COO[C@H]1C[C@@H](C(N)=O)CO1**

| conformer | shape | relative energy (kJ/mol) |
| --- | --- | --- |
| 1 | C1-O2-O3-C4 -112°; O2-O3-C4-C5 -50°; C5-C6-C7-N8 -57°; C6-C7-N8-H19 23° | 0.00 |
| 2 | C1-O2-O3-C4 116°; O2-O3-C4-C5 69°; C5-C6-C7-N8 48°; C6-C7-N8-H19 176°; hydrogen bond N8-H···O3 2.06 Å | 1.07 |
| 3 | C1-O2-O3-C4 112°; O2-O3-C4-C5 173°; C5-C6-C7-N8 -67°; C6-C7-N8-H19 8° | 1.30 |
| 4 | C1-O2-O3-C4 111°; O2-O3-C4-C5 -180°; C5-C6-C7-N8 -57°; C6-C7-N8-H19 16° | 2.21 |
| 5 | C1-O2-O3-C4 -112°; O2-O3-C4-C5 -56°; C5-C6-C7-N8 -50°; C6-C7-N8-H19 13° | 4.43 |